Calculated conformers of CC[C@@](CO)(c1cn[nH]n1)[C@](C)(NN)B(O)O (isolated molecules, atoms numbered as in the SMILES, hydrogens last, from a machine-learned potential, ±0.4 kJ/mol)

conformer: shape, relative energy (kJ/mol)
1: C1-C2-C3-C4 -180°; C2-C3-C4-O5 57°; C3-C4-O5-H25 73°; C2-C3-C6-C7 -9°; C2-C3-C11-C12 -79°; hydrogen bond N13-H···N10 2.24 Å, 0.00
2: C1-C2-C3-C4 -54°; C2-C3-C4-O5 77°; C3-C4-O5-H25 177°; C2-C3-C6-C7 -142°; C2-C3-C11-C12 74°; hydrogen bond N13-H···N10 2.23 Å, 4.26
3: C1-C2-C3-C4 -52°; C2-C3-C4-O5 79°; C3-C4-O5-H25 76°; C2-C3-C6-C7 19°; C2-C3-C11-C12 -66°, 8.68
4: C1-C2-C3-C4 61°; C2-C3-C4-O5 58°; C3-C4-O5-H25 71°; C2-C3-C6-C7 42°; C2-C3-C11-C12 -44°; hydrogen bond O5-H···N10 2.23 Å, 18.92
5: C1-C2-C3-C4 38°; C2-C3-C4-O5 53°; C3-C4-O5-H25 79°; C2-C3-C6-C7 26°; C2-C3-C11-C12 -71°, 26.06